**Deprotonation enthalpies, computed (gas phase, 298.15 K, machine-learned potential, ±0.02 eV)**

CNC(=O)OCC(C)(C)C

ion formed: atom; deprotonation enthalpy (eV)
C[N-]C(=O)OCC(C)(C)C: N; 15.602

CNC(=O)OCC(F)(F)F

C[N-]C(=O)OCC(F)(F)F: N; 15.294